Calculated electron affinities of radicals (gas phase, 298.15 K, ±2 kJ/mol):

radical              anion                 electron affinity (kJ/mol)
C=CC1=CC1[CH]C(=O)O  C=CC1=CC1[CH-]C(=O)O  155
CCN1CC(S)[CH]C1=O    CCN1CC(S)[CH-]C1=O    183
CCN1CC([S])CC1=O     CCN1CC([S-])CC1=O     246
C=CC1=CC1CC([O])=O   C=CC1=CC1CC(=O)[O-]   330